Isomers (computed, gas phase, 298.15 K)

C8H12NPS (±0.009 eV):

isomer	relative enthalpy (eV)
C=C[C@@H](S/C=C\C#N)P(C)C	0.000
C=C[C@@H](S/C=C/C#N)P(C)C	0.006

C5H8BrNO2 (±0.018 eV):

isomer	relative enthalpy (eV)
CC(=O)CNC(=O)CBr	0.000
CC(=O)N[C@@H](C=O)CBr	0.163
C/N=C(\Br)CC(=O)OC	0.669
CN(/C=C/Br)CC(=O)O	0.926
CC(=O)NCO/C=C\Br	0.970
NC(=O)C[C@@H](Br)[C@@H]1CO1	0.995
O=C1C[C@@H](CO)CN1Br	1.111
O=C1C[C@@H](Br)CCN1O	1.312
N#CCCOCOCBr	1.418
O=[N+]([O-])[C@@H]1CC[C@@H](Br)C1	2.786
C=C(C)[C@@H](Br)C[N+](=O)[O-]	3.467
C=C[C@@H](Br)CC[N+](=O)[O-]	3.546

C10H21NO2S (±0.03 eV):

isomer	relative enthalpy (eV)
CC(C)(C)NS(=O)(=O)C1CCCCC1	0.000
CC(C)(C)C1(S(N)(=O)=O)CCCCC1	0.300
CCCN[C@@H]1CCSC[C@H](CCO)O1	0.977